## Computed conformers of COCC/C=N\O (gas phase, atoms numbered as in the SMILES, hydrogens last, machine-learned potential, ±0.1 kcal/mol)

conformer	shape	ΔE (kcal/mol)
1	C1-O2-C3-C4 -178°; O2-C3-C4-C5 64°; C3-C4-C5-N6 85°; C5-N6-O7-H16 178°	0.00
2	C1-O2-C3-C4 179°; O2-C3-C4-C5 178°; C3-C4-C5-N6 82°; C5-N6-O7-H16 178°	0.50
3	C1-O2-C3-C4 -66°; O2-C3-C4-C5 -53°; C3-C4-C5-N6 145°; C5-N6-O7-H16 -178°	1.20
4	C1-O2-C3-C4 -75°; O2-C3-C4-C5 -179°; C3-C4-C5-N6 82°; C5-N6-O7-H16 179°	1.77